**Bond dissociation enthalpies, calculated (gas phase, 298.15 K, some bonds left out, from a machine-learned potential, ±2 kJ/mol)**

**C=CCN=CCO**

bond: radicals formed, bond dissociation enthalpy (kJ/mol)
- C-C: [CH]=C (vinyl radical) + [CH2]N=CCO, 373.7
- C-N: [CH2]C=C (allyl radical) + [N]=CCO, 265.9
- C-C: [CH]=NCC=C + [CH2]O, 373.2
- C-O: [CH2]C=NCC=C + [OH] (hydroxyl radical), 356.2
- C-H: [CH]=CCN=CCO + [H] (hydrogen atom), 465.7
- C-H: C=[C]CN=CCO + [H] (hydrogen atom), 456.1
- C-H: C=C[CH]N=CCO + [H] (hydrogen atom), 321.0
- C-H: C=CCN=[C]CO + [H] (hydrogen atom), 414.2
- C-H: C=CCN=C[CH]O + [H] (hydrogen atom), 331.1
- O-H: C=CCN=CC[O] + [H] (hydrogen atom), 454.4

**O=C(C=CCS)CBr**

- C-C: O=[C]CBr + [CH]=CCS, 401.4
- C-C: [CH]=CC(=O)CBr + [CH2]S, 399.9
- C-S: [CH2]C=CC(=O)CBr + [SH] (sulfanyl radical), 237.5
- C-C: O=[C]C=CCS + [CH2]Br, 338.0
- C-Br: [CH2]C(=O)C=CCS + [Br] (bromine atom), 262.6
- C-H: O=C([C]=CCS)CBr + [H] (hydrogen atom), 456.4
- C-H: O=C(C=[C]CS)CBr + [H] (hydrogen atom), 453.0
- C-H: O=C(C=C[CH]S)CBr + [H] (hydrogen atom), 327.2
- S-H: O=C(C=CC[S])CBr + [H] (hydrogen atom), 367.4
- C-H: O=C([CH]Br)C=CCS + [H] (hydrogen atom), 385.9

**O=S(=O)(O)OCC(F)F**

- O-S: O=[S](=O)OCC(F)F + [OH] (hydroxyl radical), 389.9
- O-S: O=[S](=O)O + [O]CC(F)F, 348.3
- C-O: [O]S(=O)(=O)O + [CH2]C(F)F, 369.3
- C-C: [CH2]OS(=O)(=O)O + F[CH]F, 391.5
- C-F: O=S(=O)(O)OC[CH]F + [F] (fluorine atom), 495.4
- O-H: [O]S(=O)(=O)OCC(F)F + [H] (hydrogen atom), 459.5
- C-H: O=S(=O)(O)O[CH]C(F)F + [H] (hydrogen atom), 425.5
- C-H: O=S(=O)(O)OC[C](F)F + [H] (hydrogen atom), 427.6

**O=C(O)CN1CCCO1**

- C-O: O=[C]CN1CCCO1 + [OH] (hydroxyl radical), 460.7
- C-C: O=[C]O + [CH2]N1CCCO1, 361.4
- C-N: [CH2]C(=O)O + C1C[N]OC1, 254.2
- C-H: O=C(O)[CH]N1CCCO1 + [H] (hydrogen atom), 354.8
- C-H: O=C(O)CN1[CH]CCO1 + [H] (hydrogen atom), 399.1
- C-H: O=C(O)CN1C[CH]CO1 + [H] (hydrogen atom), 416.7
- C-H: O=C(O)CN1CC[CH]O1 + [H] (hydrogen atom), 398.7